**Conformers of C=C[C@H]1C[C@H]2[C@H](N1)N(CN)CC[C@]2(C(=O)O)[Si](C)(C)CC(=O)O, calculated (isolated molecules, atoms numbered as in the SMILES, hydrogens last, machine-learned potential, ±0.1 kcal/mol)**

conformer,shape,relative energy (kcal/mol)
1,C1-C2-C3-C4 -130°; C6-N8-C9-N10 54°; N8-C9-N10-H35 -65°; C12-C13-C14-O15 135°; C13-C14-O16-H41 -177°; C4 on C5 equatorial; N7 on C6 equatorial; C9 on N8 equatorial; C14 on C13 axial; Si17 on C13 equatorial,0.00
2,C1-C2-C3-C4 -130°; C6-N8-C9-N10 54°; N8-C9-N10-H35 -66°; C12-C13-C14-O15 134°; C13-C14-O16-H41 -179°; C4 on C5 equatorial; N7 on C6 equatorial; C9 on N8 equatorial; C14 on C13 axial; Si17 on C13 equatorial,0.67
3,C1-C2-C3-C4 -130°; C6-N8-C9-N10 -167°; N8-C9-N10-H35 -68°; C12-C13-C14-O15 -39°; C13-C14-O16-H41 177°; C4 on C5 equatorial; N7 on C6 equatorial; C9 on N8 equatorial; C14 on C13 axial; Si17 on C13 equatorial,1.25
4,C1-C2-C3-C4 -130°; C6-N8-C9-N10 -167°; N8-C9-N10-H35 -68°; C12-C13-C14-O15 -38°; C13-C14-O16-H41 178°; C4 on C5 equatorial; N7 on C6 equatorial; C9 on N8 equatorial; C14 on C13 axial; Si17 on C13 equatorial,1.57
5,C1-C2-C3-C4 -112°; C6-N8-C9-N10 -90°; N8-C9-N10-H35 -65°; C12-C13-C14-O15 -34°; C13-C14-O16-H41 178°; C4 on C5 equatorial; N7 on C6 equatorial; C9 on N8 equatorial; C14 on C13 axial; Si17 on C13 equatorial,2.60